**Conformers (calculated, isolated molecules, atoms numbered as in the SMILES, hydrogens last, ±0.004 eV)**

FC1(Sc2cccc(C(F)(F)F)c2)CCCC1:

| conformer | shape | energy above the lowest (eV) |
| --- | --- | --- |
| 1 | F1-C2-S3-C4 -73°; C2-S3-C4-C5 65°; C7-C8-C9-F10 88° | 0.000 |
| 2 | F1-C2-S3-C4 -72°; C2-S3-C4-C5 67°; C7-C8-C9-F10 94° | 0.005 |
| 3 | F1-C2-S3-C4 72°; C2-S3-C4-C5 -68°; C7-C8-C9-F10 95° | 0.006 |
| 4 | F1-C2-S3-C4 -71°; C2-S3-C4-C5 -113°; C7-C8-C9-F10 -28° | 0.012 |
| 5 | F1-C2-S3-C4 -71°; C2-S3-C4-C5 -115°; C7-C8-C9-F10 136° | 0.015 |

CC(=O)CC=C=C[Si](C)(C)C:

| conformer | shape | energy above the lowest (eV) |
| --- | --- | --- |
| 1 | C1-C2-C4-C5 -172°; C2-C4-C5-C6 124°; C6-C7-Si8-C9 131° | 0.000 |
| 2 | C1-C2-C4-C5 81°; C2-C4-C5-C6 -110°; C6-C7-Si8-C9 2° | 0.002 |
| 3 | C1-C2-C4-C5 63°; C2-C4-C5-C6 94°; C6-C7-Si8-C9 1° | 0.006 |
| 4 | C1-C2-C4-C5 -87°; C2-C4-C5-C6 108°; C6-C7-Si8-C9 98° | 0.006 |
| 5 | C1-C2-C4-C5 -170°; C2-C4-C5-C6 131°; C6-C7-Si8-C9 -48° | 0.029 |

NCC[P@@H]Cc1ccccc1:

| conformer | shape | energy above the lowest (eV) |
| --- | --- | --- |
| 1 | H12-N1-C2-C3 174°; N1-C2-C3-P4 -64°; C2-C3-P4-C5 91°; C3-P4-C5-C6 40°; P4-C5-C6-C7 68° | 0.000 |
| 2 | H12-N1-C2-C3 57°; N1-C2-C3-P4 -178°; C2-C3-P4-C5 76°; C3-P4-C5-C6 44°; P4-C5-C6-C7 75° | 0.019 |
| 3 | H12-N1-C2-C3 63°; N1-C2-C3-P4 -180°; C2-C3-P4-C5 77°; C3-P4-C5-C6 43°; P4-C5-C6-C7 77° | 0.027 |
| 4 | H12-N1-C2-C3 -177°; N1-C2-C3-P4 68°; C2-C3-P4-C5 81°; C3-P4-C5-C6 50°; P4-C5-C6-C7 79° | 0.032 |
| 5 | H12-N1-C2-C3 -53°; N1-C2-C3-P4 -59°; C2-C3-P4-C5 117°; C3-P4-C5-C6 -71°; P4-C5-C6-C7 -68° | 0.044 |